## Calculated geometry (isolated molecules, Å, at the energy minimum)

33
C11H17FN2OSi
H -2.6314 2.2922 -1.2879
C -0.1777 -1.8688 2.6643
O 1.9300 -0.7797 -2.0251
H -1.0197 -1.4171 -2.5270
C -1.1852 -0.3460 -2.4047
N 2.2414 1.8611 0.3917
H 4.3682 -0.4944 -1.4405
C -3.3681 -0.7057 -0.3687
H -0.2884 0.1553 -2.7623
C 2.4021 -0.0498 -1.1733
H 1.7805 -1.8149 3.5476
H 2.3935 2.6337 -0.2441
C -1.9297 1.9580 -0.5222
C 0.8545 -0.1231 0.7498
N 3.7224 0.0742 -0.9257
C 1.1465 -1.4596 2.7474
H -3.3031 -1.7928 -0.4231
H 2.6900 -0.2777 1.8457
H -3.8006 -0.4354 0.5953
C 1.6572 -0.5937 1.7900
H 0.7168 1.1736 -0.9417
H -1.0011 2.5131 -0.6572
H 1.7055 2.2157 1.1729
H -0.5877 -2.5458 3.4006
H -2.3399 2.2265 0.4524
H -4.0521 -0.3754 -1.1511
H 4.0272 0.6972 -0.1995
Si -1.7118 0.1048 -0.6437
C 1.4918 0.7934 -0.2749
C -0.4919 -0.5171 0.6520
F -2.2531 0.0236 -3.2528
C -0.9777 -1.3998 1.6294
H -2.0083 -1.7254 1.5863

Structure: C[Si](C)(CF)c1ccccc1[C@@H](N)C(N)=O

37
C11H14BFN6O3Si
C 0.3830 -0.0177 0.0421
N -1.0913 3.6244 2.6865
N -0.1378 5.4377 3.7319
H -3.5435 -4.6503 -2.9885
H -0.8458 -6.5740 -3.1481
H -1.9734 6.1005 3.5111
H -1.4428 -4.4987 -5.3763
C -2.9059 -3.9941 -2.3954
N -0.9780 2.5297 1.9423
H 0.6868 -5.7930 -2.7559
H -1.2980 -2.7751 -5.0314
C -0.9126 -3.7613 -4.7722
H 0.6729 5.8585 4.1505
F -0.5791 -6.0806 -1.2069
H 2.6352 -1.6385 -1.0939
C 0.2340 2.1312 1.5628
C 0.3088 0.9647 0.7418
N 1.3932 2.7345 1.9041
O 3.8286 3.8799 2.5889
H -1.8115 4.9920 4.6717
C 0.0162 4.2936 3.0237
C 1.5828 -1.8017 -1.2271
N -1.3732 5.8180 4.2768
Si -1.1463 -4.0945 -2.9561
H 3.6029 3.1070 2.0563
H 3.6250 5.8608 4.0133
H -3.2755 -2.9734 -2.4865
C 1.3062 3.8254 2.6470
O 2.7298 5.5670 3.8285
B 2.6965 4.4590 3.0387
O 1.1985 -2.8534 -1.9897
N -0.6496 -1.8373 -1.2751
H 0.1421 -3.7922 -5.0468
H -2.9848 -4.2878 -1.3495
C -0.1752 -2.8188 -1.9768
C 0.4690 -1.1662 -0.7813
C -0.3873 -5.7755 -2.5605

Structure: C[Si](C)(CF)c1nc(C#Cc2nnc(NN)c(B(O)O)n2)co1

35
C9H15BFN5O3Si
N -0.4813 -0.8524 -2.9601
C 0.1308 2.2639 2.8067
O -1.9000 0.3980 -4.5170
B -1.1369 -0.6817 -4.2494
H 2.9108 -1.9758 1.8455
C 1.2698 -3.3846 1.9901
Si -0.5000 2.0588 1.0374
H -2.7369 1.8601 0.0377
H -2.7612 2.8897 1.4787
H 1.2404 3.4549 -0.0197
C 0.1501 3.4422 -0.0143
H -1.9183 0.9832 -3.7435
F -0.3724 3.4774 3.3115
N 1.0251 -0.2971 1.3237
H 0.5138 -3.8134 1.3337
H -0.2052 1.4657 3.4703
N 2.7178 -5.3003 3.0283
H 0.0884 -1.6652 -2.7832
N 0.8798 -1.4405 -0.5965
O -1.2212 1.0722 -1.9823
H -1.3807 -1.5041 -5.9797
C 2.1676 -2.4327 1.1986
H -0.2024 3.3393 -1.0395
H 2.6619 -2.9502 0.3821
N 1.3782 -1.3679 0.6205
H 0.7630 -2.8377 2.7838
H -0.1958 4.3986 0.3798
C -0.5738 0.0299 -1.9329
C -2.3537 1.9731 1.0506
O -0.9285 -1.6761 -5.1526
H -2.7066 1.1351 1.6523
C 0.1597 -0.3204 -0.7022
H 1.2192 2.3076 2.8650
C 2.0602 -4.4630 2.5788
C 0.2384 0.4135 0.4978

Structure: C[Si](C)(CF)c1nn(CCC#N)nc1C(=O)NB(O)O

29
C8H19NSi
H 1.8236 -0.8674 1.3103
H -1.9563 -1.8720 0.3002
H 0.2402 -1.5974 -0.2961
H 2.4144 1.1037 -0.5057
H 3.2890 -0.1082 -2.3840
H -0.7118 -0.4875 -2.9273
C 0.7842 -0.6168 1.5204
C -1.5310 -1.0035 0.8020
C 1.8234 0.9688 -1.4155
C -0.0991 -0.7203 0.2629
H -2.0678 0.3153 -2.1494
H 0.3210 -2.6009 2.2078
H 0.4468 -1.4424 3.5339
H -2.0249 -2.0511 2.6777
C -0.5451 2.3072 -0.0493
C -1.3707 -1.2592 2.3156
H 1.8033 -0.3765 -2.9669
H -1.5765 2.2181 0.2949
H -0.9433 1.2522 -3.1310
H 0.0746 2.5457 0.8161
C 0.1126 -1.5705 2.5048
Si 0.0283 0.7402 -0.8964
H -1.6179 -0.3528 2.8713
N 2.3223 -0.2280 -2.1117
C -1.0163 0.4287 -2.4185
H -0.4992 3.1559 -0.7336
H 0.7634 0.3967 1.9340
H 1.9329 1.8970 -1.9928
H -2.2201 -0.1751 0.6263

Structure: C[Si](C)(CN)C1CCCC1